# Computed acidities (isolated molecules, 298.15 K, machine-learned potential, ±0.02 eV)

## NCCOO

ion formed: atom | deprotonation enthalpy (eV)
NCCO[O-]: O | 15.893

## Nc1ccc(COO)cc1

[NH-]c1ccc(COO)cc1: N | 15.531
Nc1ccc(CO[O-])cc1: O | 15.933